Computed electron affinities of radicals (gas phase, 298.15 K, ±0.6 kcal/mol)

radical: anion | electron affinity (kcal/mol)
- [CH2]S(=O)(=O)OC1CCCC1S: [CH2-]S(=O)(=O)OC1CCCC1S | 58.8
- CS(=O)(=O)OC1CCCC1[S]: CS(=O)(=O)OC1CCCC1[S-] | 63.6
- O=C([CH]CO)C(=O)c1ccc(C(F)(F)F)cc1: O=C([CH-]CO)C(=O)c1ccc(C(F)(F)F)cc1 | 69.7
- [NH]C(C[N+](=O)[O-])C(F)F: [NH-]C(C[N+](=O)[O-])C(F)F | 46.1
- O=S(=O)([N]CC1CCON1)c1c[nH]c2c1CCN2: O=S(=O)([N-]CC1CCON1)c1c[nH]c2c1CCN2 | 75.2
- O=S(=O)(NCC1CCO[N]1)c1c[nH]c2c1CCN2: O=S(=O)(NCC1CCO[N-]1)c1c[nH]c2c1CCN2 | 31.5
- O=S(=O)(NCC1CCON1)C1=C[N]C2=C1CCN2: O=S(=O)(NCC1CCON1)c1c[n-]c2c1CCN2 | 57.7
- O=S(=O)(NCC1CCON1)c1c[nH]c2c1CC[N]2: O=S(=O)(NCC1CCON1)c1c[nH]c2c1CC[N-]2 | 36.3
- COC(=O)[C](Br)CO: COC(=O)[C-](Br)CO | 50.6
- COC(=O)C(Br)C[O]: COC(=O)C(Br)C[O-] | 60.8